## Computed conformers (isolated molecules, atoms numbered as in the SMILES, hydrogens last, ±0.4 kJ/mol)

### C[P@](CCl)c1ccc(C/N=C\c2cccc(/C=N/O)c2)cc1

| conformer | shape | relative energy (kJ/mol) |
| --- | --- | --- |
| 1 | C1-P2-C3-Cl4 -51°; C1-P2-C5-C6 17°; C7-C8-C9-N10 -19°; C8-C9-N10-C11 -101°; N10-C11-C12-C13 -139° | 0.00 |
| 2 | C1-P2-C3-Cl4 71°; C1-P2-C5-C6 -141°; C7-C8-C9-N10 158°; C8-C9-N10-C11 -102°; N10-C11-C12-C13 -138° | 3.69 |
| 3 | C1-P2-C3-Cl4 72°; C1-P2-C5-C6 -143°; C7-C8-C9-N10 -30°; C8-C9-N10-C11 -104°; N10-C11-C12-C13 -136° | 4.25 |

### C[P@](CCl)c1ccc(C/N=C\c2cccc(/C=N\O)c2)cc1

| conformer | shape | relative energy (kJ/mol) |
| --- | --- | --- |
| 1 | C1-P2-C3-Cl4 -50°; C1-P2-C5-C6 -165°; C7-C8-C9-N10 7°; C8-C9-N10-C11 -102°; N10-C11-C12-C13 -141° | 0.00 |
| 2 | C1-P2-C3-Cl4 -51°; C1-P2-C5-C6 -177°; C7-C8-C9-N10 -55°; C8-C9-N10-C11 -69°; N10-C11-C12-C13 112° | 19.09 |
| 3 | C1-P2-C3-Cl4 -50°; C1-P2-C5-C6 9°; C7-C8-C9-N10 -157°; C8-C9-N10-C11 151°; N10-C11-C12-C13 -147° | 19.56 |
| 4 | C1-P2-C3-Cl4 72°; C1-P2-C5-C6 -169°; C7-C8-C9-N10 -49°; C8-C9-N10-C11 -64°; N10-C11-C12-C13 -68° | 22.58 |

### C[P@](CCl)c1nc2cnc(Br)cc2n1[C@H](Cc1nncs1)OCO

| conformer | shape | relative energy (kJ/mol) |
| --- | --- | --- |
| 1 | C1-P2-C3-Cl4 72°; C1-P2-C5-N6 -2°; C13-N14-C15-C16 57°; N14-C15-C16-C17 154°; C15-C16-C17-N18 -76° | 0.00 |
| 2 | C1-P2-C3-Cl4 156°; C1-P2-C5-N6 -10°; C13-N14-C15-C16 52°; N14-C15-C16-C17 39°; C15-C16-C17-N18 40° | 6.79 |
| 3 | C1-P2-C3-Cl4 -175°; C1-P2-C5-N6 48°; C13-N14-C15-C16 -125°; N14-C15-C16-C17 55°; C15-C16-C17-N18 43° | 8.61 |
| 4 | C1-P2-C3-Cl4 73°; C1-P2-C5-N6 53°; C13-N14-C15-C16 68°; N14-C15-C16-C17 177°; C15-C16-C17-N18 -42° | 18.06 |

### C[P@](CCl)c1ncc(C#N)cn1

| conformer | shape | relative energy (kJ/mol) |
| --- | --- | --- |
| 1 | C1-P2-C3-Cl4 -48°; C1-P2-C5-N6 154° | 0.00 |
| 2 | C1-P2-C3-Cl4 70°; C1-P2-C5-N6 -47° | 7.23 |
| 3 | C1-P2-C3-Cl4 173°; C1-P2-C5-N6 -67° | 13.96 |

### C[P@](CF)[C@@H]1CCCN1

| conformer | shape | relative energy (kJ/mol) |
| --- | --- | --- |
| 1 | C1-P2-C3-F4 -47°; C1-P2-C5-C6 -63° | 0.00 |
| 2 | C1-P2-C3-F4 -47°; C1-P2-C5-C6 170° | 3.36 |
| 3 | C1-P2-C3-F4 -49°; C1-P2-C5-C6 39° | 4.67 |
| 4 | C1-P2-C3-F4 169°; C1-P2-C5-C6 166° | 6.98 |

### C[P@](CF)[C@H]1CCS[C@H](SCS(C)(=O)=O)C1

| conformer | shape | relative energy (kJ/mol) |
| --- | --- | --- |
| 1 | C1-P2-C3-F4 -51°; C1-P2-C5-C6 -174°; S8-C9-S10-C11 80°; C9-S10-C11-S12 82°; S10-C11-S12-C13 64°; P2 on C5 axial; S10 on C9 equatorial | 0.00 |
| 2 | C1-P2-C3-F4 70°; C1-P2-C5-C6 172°; S8-C9-S10-C11 60°; C9-S10-C11-S12 82°; S10-C11-S12-C13 -174°; P2 on C5 equatorial; S10 on C9 axial | 8.35 |
| 3 | C1-P2-C3-F4 -55°; C1-P2-C5-C6 165°; S8-C9-S10-C11 62°; C9-S10-C11-S12 -176°; S10-C11-S12-C13 -62°; P2 on C5 equatorial; S10 on C9 axial | 10.82 |
| 4 | C1-P2-C3-F4 172°; C1-P2-C5-C6 164°; S8-C9-S10-C11 -175°; C9-S10-C11-S12 -65°; S10-C11-S12-C13 -53°; P2 on C5 axial; S10 on C9 equatorial | 12.47 |
| 5 | C1-P2-C3-F4 -44°; C1-P2-C5-C6 52°; S8-C9-S10-C11 167°; C9-S10-C11-S12 133°; S10-C11-S12-C13 -62°; P2 on C5 equatorial; S10 on C9 axial | 18.50 |